Bond lengths and angles, calculated (gas phase, atoms numbered as in the SMILES, hydrogens last)

**F[C@@H]1CCCC[C@@H](CC[C@@H]2CC[C@@H]3CC[C@H]3C2)C1**

| bond | length (Å) |
| --- | --- |
| F1-C2 | 1.402 |
| C2-C3 | 1.516 |
| C3-C4 | 1.527 |
| C4-C5 | 1.524 |
| C5-C6 | 1.529 |
| C6-C7 | 1.535 |
| C7-C8 | 1.530 |
| C8-C9 | 1.527 |
| C9-C10 | 1.534 |
| C10-C11 | 1.546 |
| C11-C12 | 1.542 |
| C12-C13 | 1.509 |
| C13-C14 | 1.543 |
| C14-C15 | 1.559 |
| C15-C16 | 1.544 |
| C16-C17 | 1.508 |
| C7-C18 | 1.533 |
| C18-C2 | 1.517 |
| C17-C10 | 1.547 |
| C16-C13 | 1.526 |
| C2-H19 | 1.092 |
| C3-H20 | 1.093 |
| C3-H21 | 1.090 |
| C4-H22 | 1.094 |
| C4-H23 | 1.091 |
| C5-H24 | 1.092 |
| C5-H25 | 1.094 |
| C6-H26 | 1.093 |
| C6-H27 | 1.095 |
| C7-H28 | 1.095 |
| C8-H29 | 1.095 |
| C8-H30 | 1.093 |
| C9-H31 | 1.093 |
| C9-H32 | 1.092 |
| C10-H33 | 1.094 |
| C11-H34 | 1.092 |
| C11-H35 | 1.094 |
| C12-H36 | 1.093 |
| C12-H37 | 1.092 |
| C13-H38 | 1.097 |
| C14-H39 | 1.088 |
| C14-H40 | 1.090 |
| C15-H41 | 1.091 |
| C15-H42 | 1.088 |
| C16-H43 | 1.095 |
| C17-H44 | 1.094 |
| C17-H45 | 1.092 |
| C18-H46 | 1.093 |
| C18-H47 | 1.092 |

| angle | value (degrees) |
| --- | --- |
| F1-C2-C3 | 108.7 |
| F1-C2-C18 | 106.7 |
| C3-C2-C18 | 116.0 |
| C2-C3-C4 | 112.1 |
| C3-C4-C5 | 115.6 |
| C4-C5-C6 | 115.7 |
| C5-C6-C7 | 113.7 |
| C6-C7-C8 | 110.3 |
| C6-C7-C18 | 114.3 |
| C8-C7-C18 | 109.8 |
| C7-C8-C9 | 115.2 |
| C8-C9-C10 | 115.4 |
| C9-C10-C11 | 109.9 |
| C9-C10-C17 | 113.3 |

**F[C@@H]1CCCC[C@@H](CC[C@H]2CC[C@@H]3CC[C@H]3C2)C1**

| bond | length (Å) |
| --- | --- |
| F1-C2 | 1.402 |
| C2-C3 | 1.517 |
| C3-C4 | 1.527 |
| C4-C5 | 1.525 |
| C5-C6 | 1.529 |
| C6-C7 | 1.535 |
| C7-C8 | 1.530 |
| C8-C9 | 1.527 |
| C9-C10 | 1.529 |
| C10-C11 | 1.541 |
| C11-C12 | 1.540 |
| C12-C13 | 1.508 |
| C13-C14 | 1.544 |
| C14-C15 | 1.559 |
| C15-C16 | 1.543 |
| C16-C17 | 1.507 |
| C7-C18 | 1.533 |
| C18-C2 | 1.516 |
| C17-C10 | 1.542 |
| C16-C13 | 1.524 |
| C2-H19 | 1.092 |
| C3-H20 | 1.090 |
| C3-H21 | 1.093 |
| C4-H22 | 1.094 |
| C4-H23 | 1.091 |
| C5-H24 | 1.094 |
| C5-H25 | 1.092 |
| C6-H26 | 1.093 |
| C6-H27 | 1.095 |
| C7-H28 | 1.095 |
| C8-H29 | 1.092 |
| C8-H30 | 1.095 |
| C9-H31 | 1.093 |
| C9-H32 | 1.094 |
| C10-H33 | 1.097 |
| C11-H34 | 1.092 |
| C11-H35 | 1.096 |
| C12-H36 | 1.092 |
| C12-H37 | 1.094 |
| C13-H38 | 1.097 |
| C14-H39 | 1.090 |
| C14-H40 | 1.088 |
| C15-H41 | 1.088 |
| C15-H42 | 1.090 |
| C16-H43 | 1.097 |
| C17-H44 | 1.095 |
| C17-H45 | 1.093 |
| C18-H46 | 1.092 |
| C18-H47 | 1.093 |

| angle | value (degrees) |
| --- | --- |
| F1-C2-C3 | 108.7 |
| F1-C2-C18 | 106.6 |
| C3-C2-C18 | 116.0 |
| C2-C3-C4 | 112.1 |
| C3-C4-C5 | 115.6 |
| C4-C5-C6 | 115.9 |
| C5-C6-C7 | 113.8 |
| C6-C7-C8 | 110.1 |
| C6-C7-C18 | 114.3 |
| C8-C7-C18 | 109.8 |
| C7-C8-C9 | 115.2 |
| C8-C9-C10 | 115.9 |
| C9-C10-C11 | 111.4 |
| C9-C10-C17 | 109.6 |